# Enthalpies of isomers, calculated (isolated molecules, 298.15 K)

## C7H15N3O4S (±3 kJ/mol)

isomer: enthalpy above the lowest of these (kJ/mol)
CS(=O)(=O)[C@@]12CNCC[C@@H]1O[C@@]2(N)NO: 111
NN[C@@H]1CC[C@@H]2[C@H](O)[C@@H](S(N)(=O)=O)O[C@@H]21: 0

## C10H12O (±2 kJ/mol)

COC1Cc2ccccc2C1: 0
C#C[C@@H]1C[C@@H]1/C=C/CC(C)=O: 271
CC#CC1=C[C@@H](CC(C)=O)C1: 246
c1cc(C2CC2)oc1C1CC1: 186
CC(=O)C[C@@H]1[C@@H]2C=CC=C[C@@H]21: 108
OCC[C@@H]1C=CC2=CC=C[C@H]21: 135

## C13H18N4O2 (±3 kJ/mol)

O=C(Nc1ccnnc1)[C@@H]1C[C@@H]2CCC[C@H]2[C@H](O)N1: 24
O=C(Nc1nnco1)[C@@]12CCC[C@@]13CCC[C@H]3CN2: 0
CC(C)C#Cc1nnc(C(=O)N[C@@H]2CCCOC2)[nH]1: 125
CN[C@@H](OCCOC)c1nc2ccccc2nc1N: 31
CN[C@@]1(C#N)CCC[C@](OC)(Oc2cncnc2)C1: 84
O=C(Oc1nc[nH]n1)[C@@]12N[C@@H]1CCC[C@H]1CCC[C@@H]12: 58

## C7H10O2 (±0.8 kJ/mol)

CC#C[C@@H](O)C[C@H]1CO1: 0
CC#C[C@@H](O)C[C@@H]1CO1: 2

## C8H15Cl (±0.8 kJ/mol)

CC(C)[C@@H]1CC[C@H]1CCl: 0
CC(C)[C@@H]1CC[C@@H]1CCl: 7

## C12H20Cl2N2O3S2 (±1.3 kJ/mol)

NS(=O)(=O)[C@@H]1C[C@](S)(NC(=O)CCl)C[C@@H](Cl)[C@@H]2CCC[C@H]21: 12
NS(=O)(=O)[C@@H]1C[C@](S)(NC(=O)CCl)C[C@@H](Cl)[C@H]2CCC[C@@H]21: 17
NS(=O)(=O)[C@@H]1C[C@@](S)(NC(=O)CCl)C[C@@H](Cl)[C@@H]2CCC[C@@H]21: 0
NS(=O)(=O)[C@@H]1C[C@](S)(NC(=O)CCl)C[C@H](Cl)[C@@H]2CCC[C@@H]21: 14

## C19H34N2O3 (±1.4 kJ/mol)

CC(C)[C@@H]1C[C@@H](C(=O)[C@@H](N)[C@H]2CNCOC2)CC[C@@H]2OCC[C@H]2C1: 7
CC(C)[C@@H]1C[C@@H](C(=O)[C@@H](N)[C@H]2CNCOC2)CC[C@@H]2OCC[C@@H]2C1: 30
CC(C)[C@@H]1C[C@@H](C(=O)[C@H](N)[C@H]2CNCOC2)CC[C@@H]2OCC[C@H]2C1: 15
CC(C)[C@@H]1C[C@@H](C(=O)[C@@H](N)[C@@H]2CNCOC2)CC[C@H]2OCC[C@@H]2C1: 0

## C7H13NO3S (±2 kJ/mol)

CS[C@@H](CNC(C)=O)OC(C)=O: 0
COC(CCC#N)(OC)[S@@](C)=O: 253
CS(=O)(=O)C/C(=N\O)C1CCC1: 313
CO[C@@H]1CC[C@H](S)[C@@H]([N+](=O)[O-])C1: 336
CS(=O)(=O)[C@@H]1CC[C@H](C(N)=O)C1: 19
CS(=O)(=O)[C@@H]1CCC[C@H]1C(N)=O: 10
CC(=O)N[C@@H]1CC[C@@H]1S(C)(=O)=O: 107
CN(C)[C@@H]1COC(=O)[C@H]1[S@](C)=O: 175
C[S@@](=O)[C@H]1CC[C@H]([N+](=O)[O-])CC1: 357
CC(C)[C@@](O)(C#N)CS(C)(=O)=O: 115
C=C[C@@H](N)OC/C=C/S(C)(=O)=O: 261
C=C[C@@H](OC(=O)CCN)[S@](C)=O: 196